Calculated reaction enthalpies from bond strengths (gas phase, 298.15 K, bond dissociation enthalpies in kJ/mol, from a machine-learned potential, ±3 kJ/mol)

CC(=O)NCNC(=O)c1cccc(Cl)c1 + [H][H] → CNC(=O)c1cccc(Cl)c1 + CC(N)=O; broken C-N in CC(=O)NCNC(=O)c1cccc(Cl)c1 391.2, H-H in [H][H] 435.4; formed C-H in CNC(=O)c1cccc(Cl)c1 391.1, N-H in CC(N)=O 466.9; ΔH 826.6 - 858.0 = -31.4 kJ/mol